Computed bond dissociation enthalpies (isolated molecules, 298.15 K, from a machine-learned potential, ±0.5 kcal/mol)

CC1CCN(Cl)C(=O)C1:

| bond | radicals formed | bond dissociation enthalpy (kcal/mol) |
| --- | --- | --- |
| C-H | [CH2]C1CCN(Cl)C(=O)C1 + [H] | 102.2 |
| C-H | CC1[CH]CN(Cl)C(=O)C1 + [H] | 100.6 |
| C-H | C[C]1CCN(Cl)C(=O)C1 + [H] | 97.5 |
| C-H | CC1[CH]C(=O)N(Cl)CC1 + [H] | 94.5 |
| C-H | CC1C[CH]N(Cl)C(=O)C1 + [H] | 93.1 |
| C-C | [CH3] + O=C1C[CH]CCN1Cl | 89.7 |
| Cl-N | CC1CC[N]C(=O)C1 + [Cl] | 63.2 |

CSC1CCC=C1C1CCC1:

| bond | radicals formed | bond dissociation enthalpy (kcal/mol) |
| --- | --- | --- |
| C-H | CSC1CC[C]=C1C1CCC1 + [H] | 113.5 |
| C-C | CSC1[C]=CCC1 + [CH]1CCC1 | 108.2 |
| C-H | CSC1CCC=C1C1[CH]CC1 + [H] | 100.9 |
| C-H | CSC1CCC=C1C1C[CH]C1 + [H] | 100.3 |
| C-H | CSC1[CH]CC=C1C1CCC1 + [H] | 95.7 |
| C-H | [CH2]SC1CCC=C1C1CCC1 + [H] | 93.4 |
| C-H | CSC1CCC=C1[C]1CCC1 + [H] | 85.6 |
| C-H | CSC1C[CH]C=C1C1CCC1 + [H] | 84.1 |
| C-H | CS[C]1CCC=C1C1CCC1 + [H] | 82.3 |
| C-S | [CH3] + [S]C1CCC=C1C1CCC1 | 74.2 |
| C-S | C[S] + [CH]1CCC=C1C1CCC1 | 60.8 |

C[Si](C)(C)c1ccnc(O)c1:

| bond | radicals formed | bond dissociation enthalpy (kcal/mol) |
| --- | --- | --- |
| C-O | C[Si](C)(C)c1c[c]ncc1 + [OH] | 114.6 |
| C-H | C[Si](C)(C)c1[c]cnc(O)c1 + [H] | 112.9 |
| C-H | C[Si](C)(C)c1[c]c(O)ncc1 + [H] | 112.7 |
| C-H | C[Si](C)(C)c1c[c]nc(O)c1 + [H] | 108.1 |
| C-Si | C[Si](C)C + Oc1c[c]ccn1 | 103.1 |
| C-H | [CH2][Si](C)(C)c1ccnc(O)c1 + [H] | 101.5 |
| O-H | C[Si](C)(C)c1ccnc([O])c1 + [H] | 96.6 |
| C-Si | [CH3] + C[Si](C)c1ccnc(O)c1 | 91.6 |

CC(=O)Nc1ncccc1C1CO1:

| bond | radicals formed | bond dissociation enthalpy (kcal/mol) |
| --- | --- | --- |
| C-H | CC(=O)Nc1nc[c]cc1C1CO1 + [H] | 114.1 |
| C-H | CC(=O)Nc1ncc[c]c1C1CO1 + [H] | 114.1 |
| C-C | CC(=O)Nc1[c]cccn1 + [CH]1CO1 | 108.6 |
| C-H | CC(=O)Nc1n[c]ccc1C1CO1 + [H] | 108.5 |
| C-N | CC([NH])=O + [c]1ncccc1C1CO1 | 108.2 |
| C-H | CC(=O)Nc1ncccc1C1[CH]O1 + [H] | 104.3 |
| N-H | CC(=O)[N]c1ncccc1C1CO1 + [H] | 98.5 |
| C-H | [CH2]C(=O)Nc1ncccc1C1CO1 + [H] | 98.1 |
| C-H | CC(=O)Nc1ncccc1[C]1CO1 + [H] | 97.5 |
| C-C | [CH3] + O=[C]Nc1ncccc1C1CO1 | 88.5 |
| C-N | C[C]=O + [NH]c1ncccc1C1CO1 | 83.6 |